**Calculated bonds broken and formed (isolated molecules, 298.15 K, bond dissociation enthalpies in kJ/mol, ±2 kJ/mol)**

N#CC(S)NC(=O)c1ccccc1 + C → CS + N#CCNC(=O)c1ccccc1: ΔH 15 kJ/mol
  broken: S-C in N#CC(S)NC(=O)c1ccccc1 240, C-H in C 438
  formed: S-C in CS 311, C-H in N#CCNC(=O)c1ccccc1 352

COCC(C)=O + Cl → CCl + COCC=O: ΔH 63 kJ/mol
  broken: C-C in COCC(C)=O 354, Cl-H in Cl 431
  formed: C-Cl in CCl 350, C-H in COCC=O 372